**Torsional profiles, calculated (gas phase, the rest relaxed at each angle, atoms numbered as in the SMILES, hydrogens last, ±0.4 kJ/mol)**

C=C/C=C/c1cccs1:

C1-C2-C3-C4 angle (degrees),torsional energy (kJ/mol)
-150,7.4
-120,24.6
-90,28.8
-60,18.8
-30,13.2
0,15.0
30,13.2
60,18.8
90,28.8
120,24.6
150,7.4
180,0.0

ClCc1cc[nH]n1:

Cl1-C2-C3-C4 angle (degrees),torsional energy (kJ/mol)
-150,10.9
-120,6.3
-90,1.3
-60,0.0
-30,2.1
0,4.0
30,2.1
60,0.0
90,1.3
120,6.3
150,10.9
180,12.8

O=C1CC[C@@H](c2ccc(F)cc2)N1:

C4-C5-C6-C7 angle (degrees),torsional energy (kJ/mol)
-150,7.6
-120,3.6
-90,0.0
-60,3.6
-30,13.4
0,11.6
30,7.9
60,3.5
90,0.0
120,3.5
150,12.7
180,11.4

CSc1ncccn1:

C1-S2-C3-N4 angle (degrees),torsional energy (kJ/mol)
-150,8.7
-120,24.7
-90,33.1
-60,24.0
-30,7.9
0,0.0
30,7.9
60,24.0
90,33.1
120,24.7
150,8.7
180,0.0